**Bond dissociation enthalpies, computed (isolated molecules, 298.15 K, some bonds left out, from a machine-learned potential, ±0.02 eV)**

**OC1CNCSC1**

| bond | radicals formed | bond dissociation enthalpy (eV) |
| --- | --- | --- |
| O-H | [O]C1CNCSC1 + [H] (hydrogen atom) | 4.550 |
| C-O | [OH] (hydroxyl radical) + [CH]1CNCSC1 | 4.202 |
| N-H | OC1C[N]CSC1 + [H] (hydrogen atom) | 4.175 |
| C-H | O[C]1CNCSC1 + [H] (hydrogen atom) | 4.136 |
| C-H | OC1[CH]SCNC1 + [H] (hydrogen atom) | 4.093 |
| C-H | OC1CN[CH]SC1 + [H] (hydrogen atom) | 3.941 |

**OC1COC(O)C1(F)Cl**

| bond | radicals formed | bond dissociation enthalpy (eV) |
| --- | --- | --- |
| C-F | OC1COC(O)[C]1Cl + [F] (fluorine atom) | 4.850 |
| O-H | [O]C1OCC(O)C1(F)Cl + [H] (hydrogen atom) | 4.737 |
| O-H | [O]C1COC(O)C1(F)Cl + [H] (hydrogen atom) | 4.701 |
| C-O | OC1CO[CH]C1(F)Cl + [OH] (hydroxyl radical) | 4.147 |
| C-H | O[C]1OCC(O)C1(F)Cl + [H] (hydrogen atom) | 4.146 |
| C-H | OC1[CH]OC(O)C1(F)Cl + [H] (hydrogen atom) | 4.140 |
| C-H | O[C]1COC(O)C1(F)Cl + [H] (hydrogen atom) | 4.127 |
| C-O | [OH] (hydroxyl radical) + OC1OC[CH]C1(F)Cl | 4.118 |
| C-Cl | OC1COC(O)[C]1F + [Cl] (chlorine atom) | 3.786 |